Computed conformers (isolated molecules, atoms numbered as in the SMILES, hydrogens last, ±0.1 kcal/mol)

C/N=C(\CCN)C(N)=O:

| conformer | shape | energy above the lowest (kcal/mol) |
| --- | --- | --- |
| 1 | N2-C3-C4-C5 103°; C3-C4-C5-N6 -61°; C4-C5-N6-H17 73°; N2-C3-C7-N8 -6°; C3-C7-N8-H19 174° | 0.00 |
| 2 | N2-C3-C4-C5 89°; C3-C4-C5-N6 178°; C4-C5-N6-H17 -66°; N2-C3-C7-N8 3°; C3-C7-N8-H19 -2° | 0.49 |
| 3 | N2-C3-C4-C5 81°; C3-C4-C5-N6 57°; C4-C5-N6-H17 44°; N2-C3-C7-N8 3°; C3-C7-N8-H19 -1° | 0.51 |
| 4 | N2-C3-C4-C5 96°; C3-C4-C5-N6 -178°; C4-C5-N6-H17 -170°; N2-C3-C7-N8 1°; C3-C7-N8-H19 -180° | 1.50 |

C/N=C(/CCN)CC(=O)O:

| conformer | shape | energy above the lowest (kcal/mol) |
| --- | --- | --- |
| 1 | N2-C3-C4-C5 -82°; C3-C4-C5-N6 -63°; C4-C5-N6-H18 -70°; N2-C3-C7-C8 60°; C3-C7-C8-O9 -126°; hydrogen bond O10-H···N6 1.78 Å | 0.00 |
| 2 | N2-C3-C4-C5 -6°; C3-C4-C5-N6 -67°; C4-C5-N6-H18 -170°; N2-C3-C7-C8 87°; C3-C7-C8-O9 -100° | 2.43 |
| 3 | N2-C3-C4-C5 112°; C3-C4-C5-N6 -62°; C4-C5-N6-H18 64°; N2-C3-C7-C8 -79°; C3-C7-C8-O9 1°; hydrogen bond N6-H···O9 2.30 Å | 2.62 |
| 4 | N2-C3-C4-C5 135°; C3-C4-C5-N6 -51°; C4-C5-N6-H18 -173°; N2-C3-C7-C8 122°; C3-C7-C8-O9 -6° | 3.68 |

C/N=C(/CCN)OC:

| conformer | shape | energy above the lowest (kcal/mol) |
| --- | --- | --- |
| 1 | N2-C3-C4-C5 3°; C3-C4-C5-N6 68°; C4-C5-N6-H16 171°; N2-C3-O7-C8 -176° | 0.00 |
| 2 | N2-C3-C4-C5 -1°; C3-C4-C5-N6 66°; C4-C5-N6-H16 -59°; N2-C3-O7-C8 178° | 0.82 |
| 3 | N2-C3-C4-C5 0°; C3-C4-C5-N6 -178°; C4-C5-N6-H16 -71°; N2-C3-O7-C8 178° | 1.96 |
| 4 | N2-C3-C4-C5 93°; C3-C4-C5-N6 -65°; C4-C5-N6-H16 50°; N2-C3-O7-C8 169° | 2.17 |
| 5 | N2-C3-C4-C5 0°; C3-C4-C5-N6 -180°; C4-C5-N6-H16 -60°; N2-C3-O7-C8 180° | 2.51 |

C/N=C(\CCN)OC:

| conformer | shape | energy above the lowest (kcal/mol) |
| --- | --- | --- |
| 1 | N2-C3-C4-C5 106°; C3-C4-C5-N6 -62°; C4-C5-N6-H16 67°; N2-C3-O7-C8 0° | 0.00 |
| 2 | N2-C3-C4-C5 -168°; C3-C4-C5-N6 64°; C4-C5-N6-H16 170°; N2-C3-O7-C8 0° | 0.36 |
| 3 | N2-C3-C4-C5 -160°; C3-C4-C5-N6 62°; C4-C5-N6-H16 58°; N2-C3-O7-C8 -2° | 0.69 |
| 4 | N2-C3-C4-C5 95°; C3-C4-C5-N6 -180°; C4-C5-N6-H16 175°; N2-C3-O7-C8 -1° | 0.88 |
| 5 | N2-C3-C4-C5 97°; C3-C4-C5-N6 75°; C4-C5-N6-H16 -172°; N2-C3-O7-C8 0° | 1.11 |

C/N=C(/CCN)OC(F)(F)F:

| conformer | shape | energy above the lowest (kcal/mol) |
| --- | --- | --- |
| 1 | N2-C3-C4-C5 6°; C3-C4-C5-N6 67°; C4-C5-N6-H19 -75°; N2-C3-O7-C8 -169°; C3-O7-C8-F9 58° | 0.00 |
| 2 | N2-C3-C4-C5 4°; C3-C4-C5-N6 65°; C4-C5-N6-H19 57°; N2-C3-O7-C8 -156°; C3-O7-C8-F9 -69° | 0.50 |
| 3 | N2-C3-C4-C5 100°; C3-C4-C5-N6 -63°; C4-C5-N6-H19 59°; N2-C3-O7-C8 143°; C3-O7-C8-F9 78° | 1.36 |
| 4 | N2-C3-C4-C5 4°; C3-C4-C5-N6 -177°; C4-C5-N6-H19 173°; N2-C3-O7-C8 175°; C3-O7-C8-F9 -176° | 1.69 |
| 5 | N2-C3-C4-C5 0°; C3-C4-C5-N6 -180°; C4-C5-N6-H19 60°; N2-C3-O7-C8 179°; C3-O7-C8-F9 -180° | 1.94 |

C/N=C(\CCN)P(C)C:

| conformer | shape | energy above the lowest (kcal/mol) |
| --- | --- | --- |
| 1 | N2-C3-C4-C5 75°; C3-C4-C5-N6 -179°; C4-C5-N6-H17 -66°; N2-C3-P7-C8 -18° | 0.00 |
| 2 | N2-C3-C4-C5 75°; C3-C4-C5-N6 176°; C4-C5-N6-H17 65°; N2-C3-P7-C8 -20° | 0.01 |
| 3 | N2-C3-C4-C5 93°; C3-C4-C5-N6 75°; C4-C5-N6-H17 -66°; N2-C3-P7-C8 127° | 0.19 |
| 4 | N2-C3-C4-C5 86°; C3-C4-C5-N6 70°; C4-C5-N6-H17 60°; N2-C3-P7-C8 116° | 0.39 |
| 5 | N2-C3-C4-C5 -105°; C3-C4-C5-N6 62°; C4-C5-N6-H17 -67°; N2-C3-P7-C8 42° | 1.00 |